## Enthalpies of homolysis (computed, gas phase, 298.15 K, from a machine-learned potential, ±0.5 kcal/mol)

### CC(=O)OC#CCc1ccc(Cl)cc1

bond	radicals formed	enthalpy of homolysis (kcal/mol)
C-H	CC(=O)OC#CCc1c[c]c(Cl)cc1 + hydrogen atom ([H])	114.3
C-H	CC(=O)OC#CCc1[c]cc(Cl)cc1 + hydrogen atom ([H])	112.6
C-O	CC([O])=O + [C]#CCc1ccc(Cl)cc1	110.3
C-C	[C]#COC(C)=O + [CH2]c1ccc(Cl)cc1	109.2
C-H	[CH2]C(=O)OC#CCc1ccc(Cl)cc1 + hydrogen atom ([H])	98.3
C-C	methyl radical ([CH3]) + O=[C]OC#CCc1ccc(Cl)cc1	97.9
C-Cl	CC(=O)OC#CCc1cc[c]cc1 + chlorine atom ([Cl])	97.3
C-C	[CH2]C#COC(C)=O + Clc1cc[c]cc1	92.8
C-H	CC(=O)OC#C[CH]c1ccc(Cl)cc1 + hydrogen atom ([H])	79.1
C-O	acetyl radical (C[C]=O) + [O]C#CCc1ccc(Cl)cc1	61.0

### C=C(C)CC(=C)O

bond	radicals formed	enthalpy of homolysis (kcal/mol)
C-H	[CH]=C(O)CC(=C)C + hydrogen atom ([H])	114.2
C-H	[CH]=C(C)CC(=C)O + hydrogen atom ([H])	112.0
C-O	C=[C]CC(=C)C + hydroxyl radical ([OH])	110.2
C-C	C=[C]CC(=C)O + methyl radical ([CH3])	100.6
C-H	[CH2]C(=C)CC(=C)O + hydrogen atom ([H])	89.6
C-C	[CH2]C(=C)C + C=[C]O	89.2
C-C	C=[C]C + [CH2]C(=C)O	86.9
O-H	C=C(C)CC(=C)[O] + hydrogen atom ([H])	85.1
C-H	C=C(C)[CH]C(=C)O + hydrogen atom ([H])	83.0

### CC(=O)NCC(=O)N(C)CC1CCC1

bond	radicals formed	enthalpy of homolysis (kcal/mol)
N-H	CC(=O)[N]CC(=O)N(C)CC1CCC1 + hydrogen atom ([H])	109.4
C-H	CC(=O)NCC(=O)N(C)CC1[CH]CC1 + hydrogen atom ([H])	100.6
C-H	CC(=O)NCC(=O)N(C)CC1C[CH]C1 + hydrogen atom ([H])	100.0
C-H	[CH2]C(=O)NCC(=O)N(C)CC1CCC1 + hydrogen atom ([H])	98.6
C-H	CC(=O)NCC(=O)N(C)C[C]1CCC1 + hydrogen atom ([H])	98.6
C-N	acetyl radical (C[C]=O) + CN(CC1CCC1)C(=O)C[NH]	98.0
C-N	CC([NH])=O + [CH2]C(=O)N(C)CC1CCC1	95.0
C-N	CC(=O)NC[C]=O + C[N]CC1CCC1	94.3
C-H	CC(=O)NCC(=O)N(C)[CH]C1CCC1 + hydrogen atom ([H])	93.8
C-H	[CH2]N(CC1CCC1)C(=O)CNC(C)=O + hydrogen atom ([H])	92.5
C-N	C[N]C(=O)CNC(C)=O + [CH2]C1CCC1	90.8
C-N	CC(=O)NCC(=O)[N]CC1CCC1 + methyl radical ([CH3])	90.1
C-C	methyl radical ([CH3]) + CN(CC1CCC1)C(=O)CN[C]=O	89.0
C-H	CC(=O)N[CH]C(=O)N(C)CC1CCC1 + hydrogen atom ([H])	85.0
C-C	[CH2]N(C)C(=O)CNC(C)=O + [CH]1CCC1	83.4
C-C	[CH2]NC(C)=O + CN([C]=O)CC1CCC1	81.3

### C=C=CCC1CO1

bond	radicals formed	enthalpy of homolysis (kcal/mol)
C-H	C=C=CCC1[CH]O1 + hydrogen atom ([H])	103.7
C-H	C=C=CC[C]1CO1 + hydrogen atom ([H])	102.3
C-H	[CH]=C=CCC1CO1 + hydrogen atom ([H])	90.1
C-H	C=C=[C]CC1CO1 + hydrogen atom ([H])	88.5
C-H	C=C=C[CH]C1CO1 + hydrogen atom ([H])	85.6
C-C	[CH2]C=C=C + [CH]1CO1	83.3
C-C	[CH]=C=C + [CH2]C1CO1	77.3

### CC(=O)NC(O)C(=O)OCc1ccccc1

bond	radicals formed	enthalpy of homolysis (kcal/mol)
C-H	CC(=O)NC(O)C(=O)OCc1cc[c]cc1 + hydrogen atom ([H])	112.9
C-H	CC(=O)NC(O)C(=O)OCc1[c]cccc1 + hydrogen atom ([H])	112.9
C-H	CC(=O)NC(O)C(=O)OCc1c[c]ccc1 + hydrogen atom ([H])	112.5
O-H	CC(=O)NC([O])C(=O)OCc1ccccc1 + hydrogen atom ([H])	109.1
N-H	CC(=O)[N]C(O)C(=O)OCc1ccccc1 + hydrogen atom ([H])	107.9
C-C	[CH2]OC(=O)C(O)NC(C)=O + phenyl radical ([c]1ccccc1)	102.2
C-O	CC(=O)NC(O)[C]=O + [O]Cc1ccccc1	101.7
C-H	[CH2]C(=O)NC(O)C(=O)OCc1ccccc1 + hydrogen atom ([H])	98.4
C-N	acetyl radical (C[C]=O) + [NH]C(O)C(=O)OCc1ccccc1	97.0
C-C	methyl radical ([CH3]) + O=[C]NC(O)C(=O)OCc1ccccc1	90.9
C-H	CC(=O)NC(O)C(=O)O[CH]c1ccccc1 + hydrogen atom ([H])	87.7
C-C	CC(=O)N[CH]O + O=[C]OCc1ccccc1	84.6
C-N	CC([NH])=O + O=C([CH]O)OCc1ccccc1	83.5
C-O	CC(=O)N[CH]C(=O)OCc1ccccc1 + hydroxyl radical ([OH])	82.2
C-H	CC(=O)N[C](O)C(=O)OCc1ccccc1 + hydrogen atom ([H])	79.9
C-O	CC(=O)NC(O)C([O])=O + benzyl radical ([CH2]c1ccccc1)	78.4

### CC(=O)ON1CCN(C#N)CC1

bond	radicals formed	enthalpy of homolysis (kcal/mol)
C-N	CC(=O)ON1CC[N]CC1 + [C]#N	110.3
C-H	[CH2]C(=O)ON1CCN(C#N)CC1 + hydrogen atom ([H])	99.7
C-H	CC(=O)ON1[CH]CN(C#N)CC1 + hydrogen atom ([H])	97.6
C-H	CC(=O)ON1C[CH]N(C#N)CC1 + hydrogen atom ([H])	96.0
C-C	methyl radical ([CH3]) + N#CN1CCN(O[C]=O)CC1	92.7
C-O	acetyl radical (C[C]=O) + N#CN1CCN([O])CC1	67.6
N-O	CC([O])=O + N#CN1CC[N]CC1	54.4

### CCc1cnccc1C(N)=O

bond	radicals formed	enthalpy of homolysis (kcal/mol)
C-H	CCc1cnc[c]c1C(N)=O + hydrogen atom ([H])	111.7
N-H	CCc1cnccc1C([NH])=O + hydrogen atom ([H])	111.5
C-H	CCc1cn[c]cc1C(N)=O + hydrogen atom ([H])	107.8
C-H	CCc1[c]nccc1C(N)=O + hydrogen atom ([H])	107.3
C-H	[CH2]Cc1cnccc1C(N)=O + hydrogen atom ([H])	101.9
C-C	ethyl radical ([CH2]C) + NC(=O)c1[c]cncc1	100.5
C-N	CCc1cnccc1[C]=O + amino radical ([NH2])	98.3
C-C	CCc1[c]ccnc1 + N[C]=O	98.0
C-H	C[CH]c1cnccc1C(N)=O + hydrogen atom ([H])	88.5
C-C	methyl radical ([CH3]) + [CH2]c1cnccc1C(N)=O	78.2

### CCCOCBr

bond	radicals formed	enthalpy of homolysis (kcal/mol)
C-H	[CH2]CCOCBr + hydrogen atom ([H])	101.7
C-H	C[CH]COCBr + hydrogen atom ([H])	99.9
C-H	CC[CH]OCBr + hydrogen atom ([H])	97.0
C-H	CCCO[CH]Br + hydrogen atom ([H])	96.8
C-C	methyl radical ([CH3]) + [CH2]COCBr	90.8
C-C	ethyl radical ([CH2]C) + [CH2]OCBr	88.6
C-O	CCC[O] + [CH2]Br	87.4
C-O	[CH2]CC + [O]CBr	87.0
C-Br	[CH2]OCCC + bromine atom ([Br])	69.5